Calculated geometry (isolated molecules, Å, at the energy minimum)

CS(=O)(=O)c1ccc(C(=O)N[C@H]2CC[C@H]3CCCNC[C@H]3C2)cc1, C18H26N2O3S

Rotational constants (GHz): 0.616, 0.067, 0.066

50
C18H26N2O3S
C -5.53 -0.48 5.44
S -4.27 0.73 5.70
O -4.80 2.01 5.32
O -3.73 0.52 7.01
C -3.04 0.28 4.52
C -3.07 0.86 3.26
C -2.11 0.50 2.32
C -1.13 -0.44 2.65
C -0.05 -0.86 1.70
O 1.02 -1.31 2.10
N -0.33 -0.74 0.38
C 0.64 -1.10 -0.64
C -0.08 -1.42 -1.94
C 0.93 -1.76 -3.04
C 1.93 -0.62 -3.28
C 1.22 0.61 -3.86
C 2.08 1.51 -4.74
C 3.44 1.90 -4.14
N 3.55 1.95 -2.69
C 3.80 0.67 -2.05
C 2.66 -0.35 -1.95
C 1.68 0.01 -0.84
C -1.10 -0.99 3.93
C -2.06 -0.64 4.87
H -5.90 -0.40 4.43
H -6.32 -0.24 6.16
H -5.13 -1.46 5.64
H -3.81 1.61 3.03
H -2.11 0.98 1.35
H -1.25 -0.46 0.10
H 1.16 -1.99 -0.29
H -0.68 -0.56 -2.25
H -0.76 -2.25 -1.79
H 1.47 -2.67 -2.75
H 0.40 -1.99 -3.97
H 2.66 -0.97 -4.01
H 0.79 1.20 -3.05
H 0.36 0.27 -4.45
H 1.50 2.41 -4.96
H 2.25 1.02 -5.70
H 3.73 2.87 -4.55
H 4.20 1.19 -4.48
H 2.78 2.45 -2.27
H 4.63 0.22 -2.60
H 4.17 0.87 -1.04
H 3.14 -1.29 -1.65
H 1.16 0.95 -1.05
H 2.22 0.15 0.10
H -0.31 -1.69 4.17
H -2.04 -1.05 5.87

CS(=O)(=O)c1ccc(C(=O)N[C@H]2CC[C@H]3CCCNC[C@@H]3C2)cc1, C18H26N2O3S

Rotational constants (GHz): 0.438, 0.081, 0.074

50
C18H26N2O3S
C 2.75 5.82 -3.39
S 2.42 4.35 -4.31
O 3.55 4.11 -5.17
O 1.10 4.47 -4.85
C 2.40 3.09 -3.07
C 1.19 2.75 -2.48
C 1.17 1.76 -1.51
C 2.35 1.13 -1.13
C 2.41 0.07 -0.07
O 3.41 -0.11 0.60
N 1.28 -0.66 0.09
C 1.20 -1.73 1.08
C 0.94 -1.17 2.47
C -0.45 -0.55 2.56
C -1.58 -1.52 2.19
C -2.91 -0.77 2.25
C -4.15 -1.61 2.58
C -4.22 -2.94 1.82
N -3.70 -2.83 0.46
C -2.30 -3.21 0.37
C -1.32 -2.11 0.80
C 0.09 -2.70 0.69
C 3.56 1.50 -1.72
C 3.59 2.48 -2.70
H 2.79 6.63 -4.12
H 1.95 5.98 -2.67
H 3.72 5.72 -2.89
H 0.28 3.24 -2.80
H 0.23 1.50 -1.03
H 0.52 -0.54 -0.56
H 2.16 -2.24 1.07
H 1.71 -0.45 2.72
H 1.02 -2.00 3.19
H -0.50 0.32 1.90
H -0.62 -0.17 3.57
H -1.58 -2.34 2.92
H -2.84 0.02 3.01
H -3.07 -0.27 1.30
H -5.03 -1.02 2.35
H -4.18 -1.83 3.65
H -3.67 -3.71 2.37
H -5.26 -3.26 1.77
H -4.23 -3.44 -0.15
H -2.08 -3.46 -0.67
H -2.09 -4.10 0.98
H -1.43 -1.29 0.08
H 0.16 -3.56 1.37
H 0.27 -3.08 -0.32
H 4.47 1.01 -1.39
H 4.51 2.75 -3.20

CS(=O)(=O)c1ccc(C(F)(F)F)c(S(N)(=O)=O)c1, C8H8F3NO4S2

Rotational constants (GHz): 0.589, 0.232, 0.185

26
C8H8F3NO4S2
C -3.60 1.21 -0.53
S -2.20 1.72 -1.47
O -2.13 3.15 -1.43
O -2.21 1.01 -2.71
C -0.83 1.11 -0.51
C -0.13 1.97 0.31
C 0.94 1.48 1.04
C 1.31 0.14 0.96
C 2.48 -0.29 1.82
F 3.22 0.76 2.19
F 2.09 -0.90 2.93
F 3.31 -1.12 1.17
C 0.59 -0.72 0.12
S 0.89 -2.48 -0.05
N 2.21 -2.55 -1.00
O -0.19 -2.99 -0.82
O 1.19 -2.98 1.24
C -0.48 -0.23 -0.62
H -3.61 0.12 -0.46
H -4.47 1.56 -1.07
H -3.56 1.66 0.46
H -0.41 3.01 0.36
H 1.51 2.15 1.68
H 2.04 -3.10 -1.83
H 3.05 -2.78 -0.50
H -1.02 -0.90 -1.27

CS(=O)(=O)c1ccc(/C=C/c2cn[nH]c2)nn1, C10H10N4O2S

Rotational constants (GHz): 1.831, 0.136, 0.130

27
C10H10N4O2S
C -1.76 -4.29 -1.86
S -0.32 -3.65 -2.64
O 0.75 -4.59 -2.49
O -0.69 -3.18 -3.94
C 0.11 -2.25 -1.63
C 1.44 -1.99 -1.34
C 1.69 -0.85 -0.62
C 0.59 -0.07 -0.22
C 0.80 1.14 0.57
C -0.20 1.89 1.05
C -0.03 3.09 1.84
C 1.16 3.76 2.25
N 0.90 4.83 2.98
N -0.44 4.87 3.05
C -1.04 3.86 2.39
N -0.67 -0.41 -0.52
N -0.91 -1.49 -1.24
H -2.53 -3.52 -1.85
H -1.51 -4.61 -0.85
H -2.07 -5.14 -2.46
H 2.22 -2.67 -1.68
H 2.69 -0.56 -0.34
H 1.83 1.40 0.77
H -1.22 1.58 0.84
H 2.18 3.50 2.04
H -0.88 5.61 3.56
H -2.11 3.75 2.35

CS(=O)(=O)c1ccc(/C=C\c2cn[nH]c2)nn1, C10H10N4O2S

Rotational constants (GHz): 1.038, 0.192, 0.168

27
C10H10N4O2S
C -1.40 -3.74 -1.53
S 0.18 -3.83 -0.76
O 0.16 -4.86 0.24
O 1.18 -3.84 -1.78
C 0.30 -2.29 0.12
C 0.83 -2.27 1.41
C 0.95 -1.03 1.98
C 0.52 0.10 1.25
C 0.65 1.41 1.86
C 0.44 2.65 1.36
C 0.02 3.18 0.08
C -0.04 4.58 -0.17
N -0.43 4.86 -1.40
N -0.63 3.65 -1.96
C -0.38 2.62 -1.13
N -0.01 -0.02 0.03
N -0.11 -1.22 -0.54
H -1.50 -4.66 -2.11
H -1.42 -2.87 -2.18
H -2.17 -3.69 -0.76
H 1.12 -3.19 1.89
H 1.36 -0.91 2.98
H 1.00 1.38 2.88
H 0.64 3.44 2.07
H 0.20 5.38 0.51
H -0.95 3.59 -2.91
H -0.50 1.59 -1.42

CS(=O)(=O)c1ccc(/C=N\O)cc1O, C8H9NO4S

Rotational constants (GHz): 1.480, 0.328, 0.286

23
C8H9NO4S
C -1.32 -2.38 2.07
S 0.19 -1.48 2.30
O 1.27 -2.41 2.21
O 0.02 -0.68 3.49
C 0.23 -0.39 0.93
C 0.88 -0.81 -0.24
C 0.89 -0.02 -1.37
C 0.24 1.23 -1.34
C 0.16 2.18 -2.46
N 0.58 2.13 -3.67
O 1.24 0.94 -3.99
C -0.39 1.65 -0.17
C -0.40 0.86 0.98
O -1.03 1.35 2.07
H -1.25 -2.95 1.14
H -1.40 -3.05 2.92
H -2.15 -1.68 2.04
H 1.38 -1.77 -0.23
H 1.39 -0.35 -2.26
H -0.34 3.12 -2.25
H 1.47 1.09 -4.91
H -0.87 2.62 -0.11
H -0.79 0.80 2.83